Computed interaction energies (isolated molecules, molecules kept rigid in the shapes that they have in contact, zero with the same shapes far apart, ±0.4 kJ/mol)

**tetrahydrofuran, C1CCOC1 and dimethyl sulfone, CS(C)(=O)=O, O···S**

{"distance_angstrom": 3.19, "interaction_energy_kj_per_mol": -16}
{"distance_angstrom": 3.39, "interaction_energy_kj_per_mol": -28}
{"distance_angstrom": 3.59, "interaction_energy_kj_per_mol": -31}
{"distance_angstrom": 3.79, "interaction_energy_kj_per_mol": -29}
{"distance_angstrom": 3.99, "interaction_energy_kj_per_mol": -26}
{"distance_angstrom": 4.29, "interaction_energy_kj_per_mol": -20}
{"distance_angstrom": 4.59, "interaction_energy_kj_per_mol": -16}
{"distance_angstrom": 5.09, "interaction_energy_kj_per_mol": -10}
{"distance_angstrom": 5.59, "interaction_energy_kj_per_mol": -6}
{"distance_angstrom": 6.59, "interaction_energy_kj_per_mol": -3}
{"distance_angstrom": 7.59, "interaction_energy_kj_per_mol": -2}
{"distance_angstrom": 9.59, "interaction_energy_kj_per_mol": -1}

**hydrogen sulfide, S and glyoxal, O=CC=O, S···C**

{"distance_angstrom": 3.05, "interaction_energy_kj_per_mol": -6}
{"distance_angstrom": 3.25, "interaction_energy_kj_per_mol": -10}
{"distance_angstrom": 3.45, "interaction_energy_kj_per_mol": -11}
{"distance_angstrom": 3.65, "interaction_energy_kj_per_mol": -10}
{"distance_angstrom": 3.85, "interaction_energy_kj_per_mol": -9}
{"distance_angstrom": 4.15, "interaction_energy_kj_per_mol": -7}
{"distance_angstrom": 4.45, "interaction_energy_kj_per_mol": -5}
{"distance_angstrom": 4.95, "interaction_energy_kj_per_mol": -3}
{"distance_angstrom": 5.45, "interaction_energy_kj_per_mol": -2}
{"distance_angstrom": 6.45, "interaction_energy_kj_per_mol": -1}
{"distance_angstrom": 7.45, "interaction_energy_kj_per_mol": 0}
{"distance_angstrom": 9.45, "interaction_energy_kj_per_mol": 0}